Dissociation curves (computed, isolated molecules, molecules kept rigid in the shapes that they have in contact, zero with the same shapes far apart, ±0.4 kJ/mol):

**C=NCCC and CN(C)C, C···N**

| distance (Å) | energy (kJ/mol) |
| --- | --- |
| 3.06 | -7.6 |
| 3.26 | -15.9 |
| 3.46 | -17.8 |
| 3.66 | -16.7 |
| 3.86 | -14.5 |
| 4.16 | -11.0 |
| 4.46 | -8.0 |
| 4.96 | -4.7 |
| 5.46 | -2.8 |
| 6.46 | -1.1 |
| 7.46 | -0.5 |
| 9.46 | -0.1 |

**COC(=O)CP and COC, P···O**

| distance (Å) | energy (kJ/mol) |
| --- | --- |
| 3.35 | -14.0 |
| 3.55 | -18.4 |
| 3.75 | -19.5 |
| 3.95 | -18.9 |
| 4.15 | -17.7 |
| 4.45 | -15.4 |
| 4.75 | -13.2 |
| 5.25 | -9.9 |
| 5.75 | -7.1 |
| 6.75 | -3.4 |
| 7.75 | -1.7 |
| 9.75 | -0.5 |

**CCC(Cl)=C=O and CNC(C)=O, C···O**

| distance (Å) | energy (kJ/mol) |
| --- | --- |
| 2.62 | -18.5 |
| 2.82 | -26.8 |
| 3.02 | -28.7 |
| 3.22 | -27.5 |
| 3.42 | -25.0 |
| 3.72 | -20.6 |
| 4.02 | -16.5 |
| 4.52 | -11.3 |
| 5.02 | -7.7 |
| 6.02 | -3.8 |
| 7.02 | -2.1 |
| 9.02 | -0.8 |

**O=C[C@@H]1CCO1 and O=c1cc[nH]c(=O)[nH]1, O···H**

| distance (Å) | energy (kJ/mol) |
| --- | --- |
| 1.42 | -16.7 |
| 1.62 | -43.2 |
| 1.82 | -48.9 |
| 2.02 | -45.8 |
| 2.22 | -39.7 |
| 2.52 | -30.1 |
| 2.82 | -22.3 |
| 3.32 | -13.5 |
| 3.82 | -8.5 |
| 4.82 | -3.8 |
| 5.82 | -2.0 |
| 7.82 | -0.8 |

**NS(=O)(=O)CS and O=c1cc[nH]c(=O)[nH]1, O···H**

| distance (Å) | energy (kJ/mol) |
| --- | --- |
| 1.49 | -23.2 |
| 1.69 | -53.5 |
| 1.89 | -60.2 |
| 2.09 | -56.5 |
| 2.29 | -49.1 |
| 2.59 | -37.3 |
| 2.89 | -27.5 |
| 3.39 | -16.4 |
| 3.89 | -10.1 |
| 4.89 | -4.3 |
| 5.89 | -2.0 |
| 7.89 | -0.7 |

**C[NH3+] and Fc1ccccc1, H···C**

| distance (Å) | energy (kJ/mol) |
| --- | --- |
| 1.91 | -41.8 |
| 2.11 | -59.8 |
| 2.31 | -64.0 |
| 2.51 | -61.4 |
| 2.71 | -55.9 |
| 3.01 | -46.4 |
| 3.31 | -37.7 |
| 3.81 | -26.8 |
| 4.31 | -19.6 |
| 5.31 | -11.3 |
| 6.31 | -6.9 |
| 8.31 | -3.3 |